# Computed geometry (isolated molecules, Å, at the energy minimum)

## C=COC(=O)c1ccc(/C=N/c2nnn[nH]2)cc1, C11H9N5O2

27
C=COC(=O)c1ccc(/C=N/c2nnn[nH]2)cc1 C11H9N5O2
O -1.4263 -3.6969 0.6749
C 0.2524 1.0109 0.2209
C -0.9163 -3.0678 -0.2138
O -0.6473 -3.5729 -1.4425
N 1.6543 6.3295 1.0206
H 0.9635 0.8912 -1.8005
H -0.9718 -6.4765 -3.0106
H -0.2571 -4.8777 -3.6374
H -1.2118 -1.5458 1.9099
C 0.8901 4.3827 1.4307
H 1.1373 2.8725 -0.5112
H -1.4302 -5.3980 -0.8223
N 1.4591 5.0997 0.4838
H 0.3500 4.9371 3.4090
C -0.3644 0.3258 1.2741
H -0.5401 0.8438 2.2052
N 0.4657 3.0655 1.4355
C -0.7368 -0.9952 1.1111
C 0.1113 -0.9692 -1.1560
N 0.7455 5.1608 2.5131
C -0.7184 -5.4430 -2.8422
C 0.6604 2.4067 0.3519
N 1.2300 6.3807 2.2412
C -0.5001 -1.6457 -0.1035
C 0.4866 0.3573 -0.9892
C -0.9759 -4.8979 -1.6622
H 0.2904 -1.4775 -2.0905

Rotational constants (GHz): 2.147, 0.124, 0.117

## C=COC(=O)c1ccc(N(C)CN(C)c2ccco2)c(Cl)c1, C16H17ClN2O3

39
C=COC(=O)c1ccc(N(C)CN(C)c2ccco2)c(Cl)c1 C16H17ClN2O3
C 0.9974 0.6107 0.0156
H 0.1095 1.4033 2.5114
C 0.5075 -0.5423 0.6413
H 2.0382 -0.8400 -2.8864
H 2.6099 1.9386 1.9224
C 0.5796 -1.7801 0.0249
H 2.9632 2.2825 0.2201
C 2.2367 2.4249 1.0127
C 1.2034 -3.2482 -1.8551
C -3.6439 1.7354 2.1985
C -0.0461 2.0644 1.6543
C -1.8306 2.8535 0.2029
H -1.0316 3.0513 -0.5060
O -1.9668 0.4128 2.8700
H 0.2020 -2.6638 0.5181
C -3.0817 0.0904 3.6047
H 2.6975 -3.5177 -5.4828
H 0.0653 3.0973 2.0085
H -2.9464 -0.6794 4.3398
C 1.6220 -0.7697 -1.8939
N 0.9406 1.8882 0.6079
C -2.3330 1.4120 2.0253
H -4.1932 2.4917 1.6692
H 0.0515 -0.4706 1.6166
H -2.0948 3.7848 0.7189
O 0.8086 -4.2576 -1.3330
O 1.7614 -3.2097 -3.0942
H -5.1210 0.8158 3.6350
H 2.1379 3.4928 1.2004
N -1.3738 1.8318 1.1262
C 2.3737 -4.4241 -4.9947
Cl 2.0497 1.8555 -2.1699
H -2.7016 2.4890 -0.3365
C 1.8707 -4.4093 -3.7681
C 1.5339 0.4656 -1.2743
H 2.4601 -5.3626 -5.5169
C 1.1461 -1.9037 -1.2407
C -4.1266 0.8570 3.2280
H 1.5246 -5.2706 -3.2200

Rotational constants (GHz): 0.394, 0.139, 0.112

## C=COC(=O)c1cccnn1, C7H6N2O2

17
C=COC(=O)c1cccnn1 C7H6N2O2
H -1.9938 2.5794 -0.3466
O -0.1652 1.5826 -0.2537
N 2.2422 -1.5378 0.1851
C 0.3900 -3.0440 0.4783
H -0.9010 4.7756 -0.7466
C 1.7509 -2.7580 0.3959
H 0.7628 3.9414 -0.6749
C -0.3133 3.8811 -0.6234
C -0.4793 -1.9884 0.3319
C -0.9280 2.7268 -0.4114
C -0.8261 0.4372 -0.0422
H 0.0459 -4.0530 0.6503
O -2.0242 0.3284 0.0197
C 0.0924 -0.7342 0.1157
H 2.4965 -3.5332 0.5013
N 1.4034 -0.5156 0.0442
H -1.5531 -2.0883 0.3764

Rotational constants (GHz): 3.040, 0.654, 0.538

## C=COC(=O)c1ccnc(/C=N/c2ncsn2)c1, C11H8N4O2S

26
C=COC(=O)c1ccnc(/C=N/c2ncsn2)c1 C11H8N4O2S
C -0.6636 1.3504 -0.2105
C 2.4684 -3.9171 -1.2705
N -2.0642 1.6911 3.7334
N -0.8630 0.4795 2.0011
C 0.0734 0.2576 -0.6701
C 0.1474 1.3407 -2.8048
H -0.8689 3.2334 -2.8498
H -1.7095 2.3056 1.4496
H 3.0397 -4.7684 -1.6016
S -1.7393 0.0425 5.5985
C -2.3561 1.5140 4.9901
C -1.3374 0.6059 3.3050
N -0.9950 2.3950 -0.9786
O 1.6643 -0.8676 -3.7284
O 1.4996 -1.8343 -1.6917
N -1.0710 -0.3634 4.1576
C -0.5897 2.3776 -2.2503
H 0.4598 1.3601 -3.8382
C -1.1335 1.4220 1.1801
C 0.4834 0.2591 -1.9944
C 1.2759 -0.8519 -2.5911
H 2.1007 -3.8899 -0.2564
H 2.5631 -2.8804 -3.1439
C 2.2327 -2.9274 -2.1191
H 0.3057 -0.5517 0.0040
H -2.9229 2.2176 5.5799

Rotational constants (GHz): 0.642, 0.165, 0.132

## C=COC(=O)c1ccnc(/C=N\c2ncsn2)c1, C11H8N4O2S

26
C=COC(=O)c1ccnc(/C=N\c2ncsn2)c1 C11H8N4O2S
S 0.6300 -2.8978 -1.7978
C -1.7493 -0.2022 1.3911
N -2.0295 -2.6115 0.8165
H 3.4049 -0.9893 -1.3387
C 3.0325 1.0496 -0.9991
N -1.6576 -1.9205 -1.4370
C -0.7346 -2.0420 -2.3528
C 1.1417 1.8620 0.1073
O 1.5154 3.0015 0.0358
H -0.8289 -1.6461 -3.3521
N -0.0223 -3.1239 -0.3031
H -2.8345 2.7243 2.3056
H 4.6846 0.2202 -1.9445
C -1.2001 -2.5394 -0.3011
C 3.7449 0.0288 -1.4531
H 3.3011 2.0911 -1.0692
H -0.6948 3.4520 1.2272
C -2.2842 -1.5795 1.5164
O 1.8241 0.7989 -0.3732
C -2.1637 2.0006 1.8632
H 0.1203 -0.6644 0.4059
N -2.5450 0.7258 1.9395
C -0.5269 0.1050 0.7944
C -0.9771 2.4105 1.2682
C -0.1412 1.4378 0.7339
H -3.0097 -1.6915 2.3167

Rotational constants (GHz): 0.443, 0.385, 0.223

## C=COC(=O)c1cnnn1C(=O)OC, C7H7N3O4

21
C=COC(=O)c1cnnn1C(=O)OC C7H7N3O4
C -3.3843 -0.1455 2.5293
H -3.8262 0.8078 2.2547
C 2.3280 -0.3427 -3.9467
O 1.5258 -0.0464 -1.7714
N 0.5071 1.0443 2.4812
O -0.1661 -1.3261 -0.9683
O -1.9497 -0.0461 2.4994
C 0.6407 -0.4503 -0.8340
O -2.0701 0.4574 0.3018
C 1.5098 -0.7269 -2.9785
H 3.0008 0.4913 -3.8198
H 2.3182 -0.8743 -4.8836
N 1.7520 1.2658 2.2039
C -1.4695 0.2856 1.3190
C 2.0134 0.8291 0.9394
H -3.7148 -0.9153 1.8385
N -0.0526 0.4435 1.4040
C 0.8649 0.3110 0.4060
H 2.9932 0.8871 0.5038
H -3.6280 -0.4067 3.5511
H 0.8072 -1.5426 -3.0302

Rotational constants (GHz): 1.295, 0.439, 0.342